Computed proton affinities (isolated molecules, 298.15 K, machine-learned potential, ±0.02 eV):

CNC(=O)CC(=O)OC:

| ion formed | atom | proton affinity (eV) |
| --- | --- | --- |
| CNC(=[OH+])CC(=O)OC | O | 9.503 |

C=CCC(=O)ON=C:

| ion formed | atom | proton affinity (eV) |
| --- | --- | --- |
| C=CCC(=[OH+])ON=C | O | 8.830 |
| C=CCC(=O)O[NH+]=C | N | 8.814 |

CC(CO)OP(=O)(O)O:

| ion formed | atom | proton affinity (eV) |
| --- | --- | --- |
| CC(CO)OP(O)(O)=[OH+] | O | 9.288 |
| CC(CO)[OH+]P(=O)(O)O | O | 8.003 |